**Proton affinities of FC(F)(F)OC1CCC1C1CC1 (calculated, gas phase, 298.15 K, ±2 kJ/mol)**

ion formed,atom,proton affinity (kJ/mol)
FC(F)(F)[OH+]C1CCC1C1CC1,O,747